Conformers (calculated, isolated molecules, atoms numbered as in the SMILES, hydrogens last, from a machine-learned potential, ±0.004 eV)

CC(=O)Cc1ccnc(Oc2ccccc2)n1

| conformer | shape | ΔE (eV) |
| --- | --- | --- |
| 1 | C1-C2-C4-C5 86°; C2-C4-C5-C6 106°; N8-C9-O10-C11 -175°; C9-O10-C11-C12 -101° | 0.000 |
| 2 | C1-C2-C4-C5 85°; C2-C4-C5-C6 107°; N8-C9-O10-C11 -176°; C9-O10-C11-C12 -95° | 0.001 |
| 3 | C1-C2-C4-C5 85°; C2-C4-C5-C6 101°; N8-C9-O10-C11 -172°; C9-O10-C11-C12 75° | 0.002 |
| 4 | C1-C2-C4-C5 84°; C2-C4-C5-C6 91°; N8-C9-O10-C11 -3°; C9-O10-C11-C12 105° | 0.022 |

C=C[C@@H](CC)OC(=O)CO

| conformer | shape | ΔE (eV) |
| --- | --- | --- |
| 1 | C1-C2-C3-C4 128°; C2-C3-C4-C5 -178°; C2-C3-O6-C7 87°; C3-O6-C7-O8 3°; O6-C7-C9-O10 -175°; hydrogen bond O10-H···O8 2.07 Å | 0.000 |
| 2 | C1-C2-C3-C4 116°; C2-C3-C4-C5 -67°; C2-C3-O6-C7 155°; C3-O6-C7-O8 0°; O6-C7-C9-O10 -178°; hydrogen bond O10-H···O8 2.07 Å | 0.011 |
| 3 | C1-C2-C3-C4 118°; C2-C3-C4-C5 179°; C2-C3-O6-C7 131°; C3-O6-C7-O8 1°; O6-C7-C9-O10 -179°; hydrogen bond O10-H···O8 2.07 Å | 0.021 |
| 4 | C1-C2-C3-C4 -121°; C2-C3-C4-C5 62°; C2-C3-O6-C7 153°; C3-O6-C7-O8 -1°; O6-C7-C9-O10 179°; hydrogen bond O10-H···O8 2.07 Å | 0.027 |
| 5 | C1-C2-C3-C4 3°; C2-C3-C4-C5 -178°; C2-C3-O6-C7 82°; C3-O6-C7-O8 -1°; O6-C7-C9-O10 -179°; hydrogen bond O10-H···O8 2.07 Å | 0.037 |